Enthalpies of isomers (computed, isolated molecules, 298.15 K)

**C13H21BF2O4 (±1.3 kJ/mol)**

isomer: relative enthalpy (kJ/mol)
- C/C(=C/C(C)C)[C@]1(C=O)[C@@H](B(O)O)CC[C@]1(O)C(F)F: 31
- C/C(=C/C(C)C)[C@]1(C=O)[C@H](B(O)O)CC[C@@]1(O)C(F)F: 19
- C/C(=C\C(C)C)[C@]1(C=O)[C@@H](B(O)O)CC[C@]1(O)C(F)F: 13
- C/C(=C\C(C)C)[C@]1(C=O)[C@H](B(O)O)CC[C@]1(O)C(F)F: 0

**C7H12N2O (±0.8 kJ/mol)**

- C=C[C@H](N/C=C/N)C(C)=O: 9
- C=C[C@H](N/C=C\N)C(C)=O: 0

**C12H12S (±1 kJ/mol)**

- C#CC/C(=C/c1cccs1)C1CC1: 1
- C#CC/C(=C\c1cccs1)C1CC1: 0

**C4H9F2OP (±1.5 kJ/mol)**

- OCCC[P@H]C(F)F: 225
- CP(C)(=O)CC(F)F: 0

**C5H6ClNO2S (±1.9 kJ/mol)**

- COc1oc(S)c(N)c1Cl: 191
- CS(=O)(=O)c1[nH]ccc1Cl: 133
- CS(=O)(=O)c1ccc(Cl)[nH]1: 132
- CS[C@H]1C(=O)NC(=O)[C@@H]1Cl: 0

**C4H10N2O4S (±0.9 kJ/mol)**

- C[C@]1(S(N)(=O)=O)O[C@H]1OCN: 8
- C[C@]1(S(N)(=O)=O)O[C@@H]1OCN: 0